Conformers (calculated, isolated molecules, atoms numbered as in the SMILES, hydrogens last, ±0.4 kJ/mol):

**CC(C)c1csc(-c2ccccc2)n1**

| conformer | shape | relative energy (kJ/mol) |
| --- | --- | --- |
| 1 | C1-C2-C4-C5 119°; S6-C7-C8-C9 179° | 0.0 |
| 2 | C1-C2-C4-C5 -9°; S6-C7-C8-C9 -12° | 0.4 |

**N#CC[C@@H](N)c1ccco1**

| conformer | shape | relative energy (kJ/mol) |
| --- | --- | --- |
| 1 | C2-C3-C4-N5 -59°; C3-C4-N5-H14 -177°; C3-C4-C6-C7 -119° | 0.0 |
| 2 | C2-C3-C4-N5 57°; C3-C4-N5-H14 56°; C3-C4-C6-C7 -135° | 0.5 |
| 3 | C2-C3-C4-N5 174°; C3-C4-N5-H14 -173°; C3-C4-C6-C7 118° | 1.8 |
| 4 | C2-C3-C4-N5 61°; C3-C4-N5-H14 -65°; C3-C4-C6-C7 127° | 3.1 |
| 5 | C2-C3-C4-N5 -59°; C3-C4-N5-H14 -61°; C3-C4-C6-C7 -96° | 7.6 |

**C=C(C)c1ccc(Oc2ccccc2)[nH]1**

| conformer | shape | relative energy (kJ/mol) |
| --- | --- | --- |
| 1 | C1-C2-C4-C5 179°; C6-C7-O8-C9 -96°; C7-O8-C9-C10 -176° | 0.0 |
| 2 | C1-C2-C4-C5 177°; C6-C7-O8-C9 -19°; C7-O8-C9-C10 132° | 2.8 |
| 3 | C1-C2-C4-C5 7°; C6-C7-O8-C9 100°; C7-O8-C9-C10 176° | 6.4 |
| 4 | C1-C2-C4-C5 8°; C6-C7-O8-C9 -95°; C7-O8-C9-C10 6° | 6.5 |

**N#C[C@@H](CC=O)Cc1ccc(C(F)(F)F)cc1**

| conformer | shape | relative energy (kJ/mol) |
| --- | --- | --- |
| 1 | C2-C3-C4-C5 -171°; C3-C4-C5-O6 6°; C2-C3-C7-C8 -74°; C3-C7-C8-C9 -103°; C10-C11-C12-F13 -31° | 0.0 |
| 2 | C2-C3-C4-C5 -164°; C3-C4-C5-O6 5°; C2-C3-C7-C8 68°; C3-C7-C8-C9 -92°; C10-C11-C12-F13 137° | 1.1 |
| 3 | C2-C3-C4-C5 -69°; C3-C4-C5-O6 -8°; C2-C3-C7-C8 -69°; C3-C7-C8-C9 78°; C10-C11-C12-F13 132° | 6.3 |
| 4 | C2-C3-C4-C5 -70°; C3-C4-C5-O6 -9°; C2-C3-C7-C8 174°; C3-C7-C8-C9 111°; C10-C11-C12-F13 33° | 6.4 |
| 5 | C2-C3-C4-C5 -149°; C3-C4-C5-O6 18°; C2-C3-C7-C8 -179°; C3-C7-C8-C9 100°; C10-C11-C12-F13 42° | 7.1 |

**OCCc1cc(B(O)O)ncn1**

| conformer | shape | relative energy (kJ/mol) |
| --- | --- | --- |
| 1 | H13-O1-C2-C3 58°; O1-C2-C3-C4 -71°; C2-C3-C4-C5 -150°; C5-C6-B7-O8 179°; C6-B7-O8-H19 0°; hydrogen bond O1-H···N12 2.07 Å; hydrogen bond O8-H···N10 2.26 Å | 0.0 |
| 2 | H13-O1-C2-C3 70°; O1-C2-C3-C4 -179°; C2-C3-C4-C5 -104°; C5-C6-B7-O8 -180°; C6-B7-O8-H19 0°; hydrogen bond O8-H···N10 2.25 Å | 11.3 |
| 3 | H13-O1-C2-C3 69°; O1-C2-C3-C4 177°; C2-C3-C4-C5 107°; C5-C6-B7-O8 1°; C6-B7-O8-H19 180°; hydrogen bond O9-H···N10 2.25 Å | 12.8 |
| 4 | H13-O1-C2-C3 67°; O1-C2-C3-C4 176°; C2-C3-C4-C5 101°; C5-C6-B7-O8 0°; C6-B7-O8-H19 -179°; hydrogen bond O9-H···N10 2.25 Å | 12.9 |
| 5 | H13-O1-C2-C3 -170°; O1-C2-C3-C4 66°; C2-C3-C4-C5 -114°; C5-C6-B7-O8 -180°; C6-B7-O8-H19 180° | 44.0 |

**C[Si](C)(C)[C@@H]1CCN(C(=O)O)C1**

| conformer | shape | relative energy (kJ/mol) |
| --- | --- | --- |
| 1 | C1-Si2-C5-C6 59°; C7-N8-C9-O10 180°; N8-C9-O11-H27 -180° | 0.0 |
| 2 | C1-Si2-C5-C6 178°; C7-N8-C9-O10 2°; N8-C9-O11-H27 -179° | 0.1 |
| 3 | C1-Si2-C5-C6 -169°; C7-N8-C9-O10 -170°; N8-C9-O11-H27 180° | 3.4 |
| 4 | C1-Si2-C5-C6 -61°; C7-N8-C9-O10 -175°; N8-C9-O11-H27 3° | 27.6 |
| 5 | C1-Si2-C5-C6 178°; C7-N8-C9-O10 1°; N8-C9-O11-H27 4° | 28.2 |